Tautomers, computed (isolated molecules, 298.15 K, from a machine-learned potential, ±1.5 kJ/mol)

tautomer A	tautomer B	ΔH (A to B) (kJ/mol)	ΔG (A to B) (kJ/mol)	B at equilibrium (%)
O=[N+]([O-])CCCCCO	[O-][N+](O)=CCCCCO	50.1	48.6	<1
CNc1cn[nH]c1C	CNc1c[nH]nc1C	-6.9	-5.8	91
CC(=O)OC=CBr	C=C(O)OC=CBr	109.4	111.5	<1
O=C(O)CC(O)CO	OCC(O)C=C(O)O	92.6	94.9	<1
CC1NC(=O)NC1=O	CC1N=C(O)N=C1O	114.2	117.0	<1
CC1NC(=O)NC1=O	Cc1[nH]c(O)nc1O	111.6	110.0	<1
CC1NC(=O)NC1=O	Cc1nc(O)[nH]c1O	130.5	126.3	<1
CC1NC(=O)NC1=O	Cc1[nH]c(=O)[nH]c1O	94.1	91.3	<1
CSCC(=S)OCN	CSC=C(S)OCN	58.1	56.4	<1